Geometry and vibrations (calculated, gas phase, Å, at the energy minimum)

**CC(C)N1C[C@@H]([C@H](O)c2cccnc2)N[C@H]1N(C)c1ncco1, C16H23N5O2**

46
CC(C)N1C[C@@H]([C@H](O)c2cccnc2)N[C@H]1N(C)c1ncco1
C 1.621 -1.642 2.599
C 1.795 -0.394 1.749
C 3.009 -0.524 0.827
N 0.541 -0.096 1.059
C 0.087 -1.038 0.032
C -0.291 -0.160 -1.163
C -1.555 -0.619 -1.898
O -2.665 -0.521 -1.035
C -1.410 -2.035 -2.384
C -2.056 -3.098 -1.765
C -1.827 -4.383 -2.241
C -0.962 -4.558 -3.312
N -0.339 -3.548 -3.927
C -0.575 -2.321 -3.463
N -0.542 1.132 -0.528
C 0.436 1.244 0.546
N 0.019 2.172 1.587
C -1.153 1.816 2.379
C 0.148 3.483 1.228
N 0.668 3.961 0.136
C 0.618 5.342 0.328
C 0.046 5.613 1.514
O -0.269 4.410 2.115
H 2.525 -1.843 3.173
H 0.786 -1.523 3.286
H 1.426 -2.512 1.970
H 1.961 0.456 2.416
H 3.916 -0.637 1.420
H 2.927 -1.401 0.184
H 3.132 0.355 0.195
H 0.862 -1.753 -0.245
H -0.779 -1.600 0.384
H 0.540 -0.121 -1.878
H -1.696 0.038 -2.766
H -2.491 0.269 -0.505
H -2.725 -2.909 -0.939
H -2.313 -5.237 -1.791
H -0.761 -5.547 -3.702
H -0.072 -1.514 -3.986
H -0.430 1.911 -1.165
H 1.388 1.643 0.176
H -1.061 0.768 2.644
H -1.171 2.421 3.280
H -2.081 1.968 1.824
H 0.987 6.029 -0.412
H -0.214 6.502 2.053

Harmonic vibrations (cm^-1): 12, 28, 30, 40, 45, 61, 74, 88, 115, 122, 150, 174, 202, 210, 218, 241, 248, 254, 290, 311, 325, 340, 383, 402, 414, 428, 459, 495, 525, 545, 586, 598, 610, 628, 646, 672, 712, 714, 732, 764, 772, 812, 832, 857, 867, 891, 904, 926, 928, 933, 946, 951, 954, 979, 999, 1010, 1019, 1043, 1057, 1061, 1076, 1083, 1088, 1118, 1132, 1136, 1146, 1155, 1156, 1159, 1177, 1196, 1211, 1215, 1239, 1240, 1249, 1261, 1279, 1294, 1309, 1314, 1334, 1351, 1365, 1372, 1380, 1394, 1404, 1414, 1420, 1423, 1441, 1447, 1452, 1461, 1469, 1490, 1496, 1503, 1508, 1515, 1516, 1523, 1532, 1587, 1623, 1640, 1643, 2978, 2998, 3000, 3029, 3035, 3036, 3041, 3047, 3089, 3108, 3115, 3116, 3126, 3129, 3144, 3172, 3175, 3200, 3217, 3273, 3313, 3524, 3705
Zero-point energy: 1023.7 kJ/mol
Entropy at 298.15 K (vibrations below 60 cm^-1 counted as 60): 646.1 J/(mol K)
Rotational constants (GHz): 0.489, 0.137, 0.123

**Cc1nn(CC[N+](=O)[O-])c(NO)c1O, C6H10N4O4**

24
Cc1nn(CC[N+](=O)[O-])c(NO)c1O
C 1.801 -0.736 2.900
C 0.848 -0.350 1.825
N 0.937 0.824 1.196
N -0.078 0.846 0.311
C -0.154 1.906 -0.656
C 0.621 1.598 -1.933
N -0.124 0.585 -2.732
O -1.059 0.979 -3.405
O 0.224 -0.587 -2.625
C -0.825 -0.291 0.372
N -1.884 -0.521 -0.529
O -1.778 -1.875 -1.018
C -0.245 -1.085 1.332
O -0.627 -2.329 1.723
H 2.241 -1.710 2.692
H 1.299 -0.803 3.865
H 2.593 0.006 2.969
H -1.194 2.111 -0.898
H 0.289 2.785 -0.194
H 1.596 1.180 -1.711
H 0.687 2.483 -2.559
H -2.775 -0.534 -0.048
H -1.306 -1.754 -1.852
H -1.086 -2.729 0.976

Harmonic vibrations (cm^-1): 35, 71, 78, 82, 115, 140, 156, 178, 218, 240, 281, 313, 328, 404, 428, 456, 483, 487, 567, 598, 623, 640, 656, 703, 724, 746, 884, 888, 916, 989, 1000, 1023, 1029, 1067, 1086, 1142, 1204, 1250, 1303, 1317, 1352, 1364, 1381, 1395, 1413, 1421, 1425, 1471, 1475, 1488, 1501, 1511, 1536, 1586, 1611, 1652, 3048, 3090, 3110, 3113, 3146, 3151, 3189, 3519, 3733, 3779
Zero-point energy: 486.3 kJ/mol
Entropy at 298.15 K (vibrations below 60 cm^-1 counted as 60): 488.7 J/(mol K)
Rotational constants (GHz): 1.149, 0.547, 0.428